**Calculated conformers (isolated molecules, atoms numbered as in the SMILES, hydrogens last, machine-learned potential, ±0.4 kJ/mol)**

**COC(=O)c1ccc([N+](=O)[O-])[nH]1**

| conformer | shape | energy above the lowest (kJ/mol) |
| --- | --- | --- |
| 1 | C1-O2-C3-O4 0°; O2-C3-C5-C6 0°; C7-C8-N9-O10 0° | 0.0 |
| 2 | C1-O2-C3-O4 0°; O2-C3-C5-C6 180°; C7-C8-N9-O10 0° | 3.2 |

**CC(=O)c1cnn(C(=O)c2ncon2)c1**

| conformer | shape | energy above the lowest (kJ/mol) |
| --- | --- | --- |
| 1 | C1-C2-C4-C5 180°; N6-N7-C8-O9 -173°; N7-C8-C10-N11 67° | 0.0 |
| 2 | C1-C2-C4-C5 180°; N6-N7-C8-O9 180°; N7-C8-C10-N11 -179° | 8.3 |
| 3 | C1-C2-C4-C5 180°; N6-N7-C8-O9 5°; N7-C8-C10-N11 -154° | 11.1 |
| 4 | C1-C2-C4-C5 0°; N6-N7-C8-O9 -7°; N7-C8-C10-N11 152° | 12.4 |
| 5 | C1-C2-C4-C5 0°; N6-N7-C8-O9 0°; N7-C8-C10-N11 0° | 15.6 |

**C=C(c1cc(C(C)(C)CC)[nH]n1)N(C)CCO**

| conformer | shape | energy above the lowest (kJ/mol) |
| --- | --- | --- |
| 1 | C1-C2-C3-C4 -32°; C4-C5-C6-C7 0°; C5-C6-C9-C10 -59°; C1-C2-N13-C14 127°; C2-N13-C15-C16 -74° | 0.0 |
| 2 | C1-C2-C3-C4 -41°; C4-C5-C6-C7 0°; C5-C6-C9-C10 58°; C1-C2-N13-C14 153°; C2-N13-C15-C16 -57°; hydrogen bond O17-H···N12 2.02 Å | 4.8 |
| 3 | C1-C2-C3-C4 -135°; C4-C5-C6-C7 112°; C5-C6-C9-C10 58°; C1-C2-N13-C14 2°; C2-N13-C15-C16 66° | 5.8 |
| 4 | C1-C2-C3-C4 -29°; C4-C5-C6-C7 -179°; C5-C6-C9-C10 -60°; C1-C2-N13-C14 -97°; C2-N13-C15-C16 -64° | 11.4 |
| 5 | C1-C2-C3-C4 -76°; C4-C5-C6-C7 -47°; C5-C6-C9-C10 177°; C1-C2-N13-C14 -6°; C2-N13-C15-C16 -92° | 14.4 |

**COC[C@]1(C(C)(C)C)CCC[C@H]([C@H](O)O[C@@H](F)Oc2nnsn2)C1**

| conformer | shape | energy above the lowest (kJ/mol) |
| --- | --- | --- |
| 1 | C1-O2-C3-C4 177°; O2-C3-C4-C5 58°; C3-C4-C5-C6 42°; C11-C12-C13-O14 177°; C12-C13-O14-H47 -167°; hydrogen bond O14-H···N23 2.10 Å | 0.0 |
| 2 | C1-O2-C3-C4 -174°; O2-C3-C4-C5 -173°; C3-C4-C5-C6 79°; C11-C12-C13-O14 179°; C12-C13-O14-H47 -170°; C3 on C4 equatorial; C5 on C4 axial; C13 on C12 equatorial; hydrogen bond O14-H···N23 2.12 Å | 1.5 |
| 3 | C1-O2-C3-C4 177°; O2-C3-C4-C5 170°; C3-C4-C5-C6 166°; C11-C12-C13-O14 176°; C12-C13-O14-H47 -73° | 2.0 |
| 4 | C1-O2-C3-C4 175°; O2-C3-C4-C5 -83°; C3-C4-C5-C6 49°; C11-C12-C13-O14 -69°; C12-C13-O14-H47 -55° | 6.9 |
| 5 | C1-O2-C3-C4 178°; O2-C3-C4-C5 170°; C3-C4-C5-C6 166°; C11-C12-C13-O14 177°; C12-C13-O14-H47 -58° | 10.1 |

**COC[C@]1(C(C)(C)C)CCC[C@@H]([C@H](O)O[C@@H](F)Oc2nnsn2)C1**

| conformer | shape | energy above the lowest (kJ/mol) |
| --- | --- | --- |
| 1 | C1-O2-C3-C4 -177°; O2-C3-C4-C5 84°; C3-C4-C5-C6 -48°; C11-C12-C13-O14 58°; C12-C13-O14-H47 173°; C3 on C4 axial; C5 on C4 equatorial; C13 on C12 equatorial | 0.0 |
| 2 | C1-O2-C3-C4 -176°; O2-C3-C4-C5 84°; C3-C4-C5-C6 -168°; C11-C12-C13-O14 -172°; C12-C13-O14-H47 -51°; C3 on C4 axial; C5 on C4 equatorial; C13 on C12 equatorial | 2.0 |
| 3 | C1-O2-C3-C4 -176°; O2-C3-C4-C5 84°; C3-C4-C5-C6 72°; C11-C12-C13-O14 -55°; C12-C13-O14-H47 -57°; C3 on C4 axial; C5 on C4 equatorial; C13 on C12 equatorial | 2.3 |
| 4 | C1-O2-C3-C4 -178°; O2-C3-C4-C5 84°; C3-C4-C5-C6 72°; C11-C12-C13-O14 -61°; C12-C13-O14-H47 141°; C3 on C4 axial; C5 on C4 equatorial; C13 on C12 equatorial | 6.4 |
| 5 | C1-O2-C3-C4 180°; O2-C3-C4-C5 -162°; C3-C4-C5-C6 -47°; C11-C12-C13-O14 -62°; C12-C13-O14-H47 157°; C3 on C4 axial; C5 on C4 equatorial; C13 on C12 equatorial | 11.9 |

**CNc1nncc2c1C[C@](O)(/N=C/c1ncno1)CC2**

| conformer | shape | energy above the lowest (kJ/mol) |
| --- | --- | --- |
| 1 | C1-N2-C3-N4 -11°; C9-C10-O11-H28 -36°; C9-C10-N12-C13 128°; N12-C13-C14-N15 180° | 0.0 |
| 2 | C1-N2-C3-N4 -10°; C9-C10-O11-H28 40°; C9-C10-N12-C13 120°; N12-C13-C14-N15 -179° | 1.8 |
| 3 | C1-N2-C3-N4 10°; C9-C10-O11-H28 162°; C9-C10-N12-C13 111°; N12-C13-C14-N15 178° | 2.7 |
| 4 | C1-N2-C3-N4 -10°; C9-C10-O11-H28 159°; C9-C10-N12-C13 112°; N12-C13-C14-N15 3° | 7.2 |